Isomers (computed, isolated molecules, 298.15 K, ±0.2 kcal/mol):

C8H8F2N6O2S

| isomer | relative enthalpy (kcal/mol) |
| --- | --- |
| CS(=O)(=O)c1nc[nH]c1/N=C(\c1cnn[nH]1)C(F)F | 0.0 |
| CS(=O)(=O)c1nc[nH]c1/N=C(/c1cnn[nH]1)C(F)F | 0.4 |

C11H16O

| isomer | relative enthalpy (kcal/mol) |
| --- | --- |
| O=C[C@H]1CCC=C[C@@H]1C1CCC1 | 0.0 |
| O=C[C@H]1CCC=C[C@H]1C1CCC1 | 0.8 |

C10H11FO

| isomer | relative enthalpy (kcal/mol) |
| --- | --- |
| OCc1cccc(/C=C/CF)c1 | 0.0 |
| OCc1cccc(/C=C\CF)c1 | 2.0 |

C5H8N2O3S

| isomer | relative enthalpy (kcal/mol) |
| --- | --- |
| C[S@](=O)[C@@H]1C(=O)NC(=O)[C@H]1N | 0.0 |
| C[S@](=O)[C@H]1C(=O)NC(=O)[C@H]1N | 0.9 |
| C[S@](=O)[C@H]1C(=O)NC(=O)[C@@H]1N | 1.3 |
| C[S@](=O)[C@@H]1C(=O)NC(=O)[C@@H]1N | 1.8 |